## Calculated bond lengths and angles of N[C@H]1COCCc2ccc(/C=N\[C@H]3CCC[C@H]4OC[C@H]43)cc21 (gas phase, atoms numbered as in the SMILES, hydrogens last)

| bond | length (Å) |
| --- | --- |
| N1-C2 | 1.461 |
| C2-C3 | 1.525 |
| C3-O4 | 1.413 |
| O4-C5 | 1.413 |
| C5-C6 | 1.523 |
| C6-C7 | 1.506 |
| C7:C8 | 1.394 |
| C8:C9 | 1.389 |
| C9:C10 | 1.392 |
| C10-C11 | 1.484 |
| C11=N12 | 1.275 |
| N12-C13 | 1.455 |
| C13-C14 | 1.525 |
| C14-C15 | 1.524 |
| C15-C16 | 1.525 |
| C16-C17 | 1.527 |
| C17-O18 | 1.450 |
| O18-C19 | 1.449 |
| C19-C20 | 1.529 |
| C10:C21 | 1.396 |
| C21:C22 | 1.393 |
| C22-C2 | 1.519 |
| C22:C7 | 1.406 |
| C20-C13 | 1.521 |
| C20-C17 | 1.542 |

| angle | value (degrees) |
| --- | --- |
| N1-C2-C3 | 108.0 |
| N1-C2-C22 | 115.0 |
| C3-C2-C22 | 114.5 |
| C2-C3-O4 | 113.9 |
| C3-O4-C5 | 114.4 |
| O4-C5-C6 | 113.6 |
| C5-C6-C7 | 115.2 |
| C6-C7-C8 | 118.7 |
| C6-C7-C22 | 122.7 |
| C8-C7-C22 | 118.6 |
| C7-C8-C9 | 121.8 |
| C8-C9-C10 | 120.1 |
| C9-C10-C11 | 118.4 |
| C9-C10-C21 | 118.2 |